Conformers, calculated (gas phase, atoms numbered as in the SMILES, hydrogens last, machine-learned potential, ±0.004 eV)

CC(=O)N[C@@]1(B(O)O)Cc2nnc(Oc3csnc3CN)nc2C1:

conformer: shape | relative energy (eV)
- 1: C1-C2-N4-C5 -175°; C2-N4-C5-B6 43°; N4-C5-B6-O7 52°; C5-B6-O7-H29 178°; C5-B6-O8-H30 18°; hydrogen bond O8-H···N21 1.87 Å | 0.000
- 2: C1-C2-N4-C5 171°; C2-N4-C5-B6 63°; N4-C5-B6-O7 135°; C5-B6-O7-H29 176°; C5-B6-O8-H30 2°; hydrogen bond O8-H···O3 1.75 Å | 0.101
- 3: C1-C2-N4-C5 179°; C2-N4-C5-B6 178°; N4-C5-B6-O7 178°; C5-B6-O7-H29 -2°; C5-B6-O8-H30 -180° | 0.228

C=CC[C@@H]1C[C@@H]1/C=C/F:

- 1: C1-C2-C3-C4 119°; C2-C3-C4-C5 155°; C5-C6-C7-C8 25° | 0.000
- 2: C1-C2-C3-C4 -122°; C2-C3-C4-C5 156°; C5-C6-C7-C8 28° | 0.000
- 3: C1-C2-C3-C4 -119°; C2-C3-C4-C5 -84°; C5-C6-C7-C8 28° | 0.006
- 4: C1-C2-C3-C4 3°; C2-C3-C4-C5 -82°; C5-C6-C7-C8 27° | 0.009
- 5: C1-C2-C3-C4 -1°; C2-C3-C4-C5 161°; C5-C6-C7-C8 -149° | 0.060

C=CC[C@@H]1C[C@@H]1/C=C\F:

- 1: C1-C2-C3-C4 121°; C2-C3-C4-C5 150°; C5-C6-C7-C8 150° | 0.000
- 2: C1-C2-C3-C4 -5°; C2-C3-C4-C5 152°; C5-C6-C7-C8 148° | 0.004
- 3: C1-C2-C3-C4 -120°; C2-C3-C4-C5 -86°; C5-C6-C7-C8 152° | 0.015
- 4: C1-C2-C3-C4 118°; C2-C3-C4-C5 -87°; C5-C6-C7-C8 151° | 0.027
- 5: C1-C2-C3-C4 -120°; C2-C3-C4-C5 156°; C5-C6-C7-C8 148° | 0.028

C=CC[C@@H]1C[C@H]1/C=C/F:

- 1: C1-C2-C3-C4 118°; C2-C3-C4-C5 154°; C5-C6-C7-C8 101° | 0.000
- 2: C1-C2-C3-C4 120°; C2-C3-C4-C5 153°; C5-C6-C7-C8 -26° | 0.002
- 3: C1-C2-C3-C4 -120°; C2-C3-C4-C5 -83°; C5-C6-C7-C8 97° | 0.011
- 4: C1-C2-C3-C4 -117°; C2-C3-C4-C5 154°; C5-C6-C7-C8 102° | 0.016

NC(=O)O[C@@H](Cc1ccc(F)cc1C(=O)Oc1nncs1)C(F)F:

- 1: H25-N1-C2-O3 -11°; N1-C2-O4-C5 173°; C2-O4-C5-C6 134°; O4-C5-C6-C7 -70°; C5-C6-C7-C8 -99°; hydrogen bond N1-H···N18 2.15 Å | 0.000
- 2: H25-N1-C2-O3 -11°; N1-C2-O4-C5 -178°; C2-O4-C5-C6 105°; O4-C5-C6-C7 -45°; C5-C6-C7-C8 112° | 0.005
- 3: H25-N1-C2-O3 -11°; N1-C2-O4-C5 -178°; C2-O4-C5-C6 99°; O4-C5-C6-C7 -39°; C5-C6-C7-C8 107° | 0.012
- 4: H25-N1-C2-O3 12°; N1-C2-O4-C5 -179°; C2-O4-C5-C6 106°; O4-C5-C6-C7 -46°; C5-C6-C7-C8 112° | 0.017
- 5: H25-N1-C2-O3 163°; N1-C2-O4-C5 -179°; C2-O4-C5-C6 104°; O4-C5-C6-C7 -68°; C5-C6-C7-C8 97° | 0.082

CC#CC[C@@H](O)OC(C)=O:

- 1: C3-C4-C5-O6 176°; C4-C5-O6-H17 -173°; C4-C5-O7-C8 176°; C5-O7-C8-C9 -178°; hydrogen bond O6-H···O10 2.15 Å | 0.000
- 2: C3-C4-C5-O6 70°; C4-C5-O6-H17 -171°; C4-C5-O7-C8 176°; C5-O7-C8-C9 -179°; hydrogen bond O6-H···O10 2.16 Å | 0.024
- 3: C3-C4-C5-O6 -60°; C4-C5-O6-H17 -172°; C4-C5-O7-C8 176°; C5-O7-C8-C9 -179°; hydrogen bond O6-H···O10 2.13 Å | 0.065
- 4: C3-C4-C5-O6 -53°; C4-C5-O6-H17 47°; C4-C5-O7-C8 81°; C5-O7-C8-C9 177° | 0.079
- 5: C3-C4-C5-O6 -53°; C4-C5-O6-H17 46°; C4-C5-O7-C8 81°; C5-O7-C8-C9 178° | 0.080